Isomers of C15H23NO (computed, gas phase, 298.15 K, from a machine-learned potential, ±1.1 kJ/mol)

isomer	relative enthalpy (kJ/mol)
CN(C)[C@@H]1C[C@H](CO)CC[C@H]1c1ccccc1	0.0
CN(C)[C@@H]1C[C@@H](CO)CC[C@H]1c1ccccc1	11.2
CN(C)[C@@H]1C[C@@H](CO)CC[C@@H]1c1ccccc1	15.8